Conformers (computed, isolated molecules, atoms numbered as in the SMILES, hydrogens last, ±0.4 kJ/mol):

**CC[C@@]12CCCC[C@H]1CCC2**

| conformer | shape | relative energy (kJ/mol) |
| --- | --- | --- |
| 1 | C1-C2-C3-C4 54°; C2 on C3 axial; C11 on C3 equatorial; C9 on C8 equatorial | 0.00 |
| 2 | C1-C2-C3-C4 175°; C2 on C3 axial; C11 on C3 equatorial; C9 on C8 equatorial | 13.49 |
| 3 | C1-C2-C3-C4 -81°; C2 on C3 axial; C11 on C3 equatorial; C9 on C8 equatorial | 21.82 |

**CC[C@@]12CCCC[C@@H]1CN(COC(F)(F)F)CN2**

| conformer | shape | relative energy (kJ/mol) |
| --- | --- | --- |
| 1 | C1-C2-C3-C4 62°; C9-N10-C11-O12 64°; N10-C11-O12-C13 178°; C11-O12-C13-F14 -61°; C2 on C3 equatorial; N18 on C3 axial; C9 on C8 equatorial; C2 on C3 axial; C4 on C3 equatorial; C7 on C8 axial; C11 on N10 equatorial | 0.00 |
| 2 | C1-C2-C3-C4 60°; C9-N10-C11-O12 -72°; N10-C11-O12-C13 -89°; C11-O12-C13-F14 -180°; C2 on C3 equatorial; N18 on C3 axial; C9 on C8 equatorial; C2 on C3 axial; C4 on C3 equatorial; C7 on C8 axial; C11 on N10 equatorial | 14.87 |
| 3 | C1-C2-C3-C4 -174°; C9-N10-C11-O12 66°; N10-C11-O12-C13 123°; C11-O12-C13-F14 -175°; C2 on C3 axial; N18 on C3 equatorial; C9 on C8 axial; C2 on C3 equatorial; C4 on C3 axial; C7 on C8 equatorial; C11 on N10 axial | 16.33 |
| 4 | C1-C2-C3-C4 -56°; C9-N10-C11-O12 64°; N10-C11-O12-C13 179°; C11-O12-C13-F14 -60° | 21.77 |
| 5 | C1-C2-C3-C4 172°; C9-N10-C11-O12 66°; N10-C11-O12-C13 -172°; C11-O12-C13-F14 -57° | 22.13 |

**CC[C@@]12CCCCC[C@@H]1[C@H](C)C[C@@H](Br)[C@H]2/C=N\O**

| conformer | shape | relative energy (kJ/mol) |
| --- | --- | --- |
| 1 | C1-C2-C3-C4 -73°; C13-C15-C16-N17 -87°; C16-N17-O18-H44 -179°; C2 on C3 axial; C4 on C3 equatorial; C8 on C9 axial; C11 on C10 equatorial; Br14 on C13 axial; C16 on C15 equatorial | 0.00 |
| 2 | C1-C2-C3-C4 63°; C13-C15-C16-N17 -79°; C16-N17-O18-H44 -178°; C2 on C3 axial; C4 on C3 equatorial; C8 on C9 axial; C11 on C10 equatorial; Br14 on C13 axial; C16 on C15 equatorial | 6.18 |